## Isomers, calculated (gas phase, 298.15 K)

### C9H12O (±0.2 kcal/mol)

isomer	relative enthalpy (kcal/mol)
C=C[C@@H]1C[C@@H]1/C=C/[C@H]1CO1	0.0
C=C[C@@H]1C[C@H]1/C=C/[C@@H]1CO1	0.5
C=C[C@@H]1C[C@@H]1/C=C\[C@@H]1CO1	1.2
C=C[C@@H]1C[C@@H]1/C=C\[C@H]1CO1	1.4

### C9H15NS (±0.5 kcal/mol)

isomer	relative enthalpy (kcal/mol)
C=C[C@@H](S/C=C\CN)C(=C)C	0.0
C#C[C@@H]1CC[C@@H](SC)CCN1	5.4
C=C[C@@H](N/C=C\SC)C1CC1	6.5

### C11H19NO3S (±0.3 kcal/mol)

isomer	relative enthalpy (kcal/mol)
C=C[C@@]1(C(=O)OC)CCCCC[C@H](NO)S1	0.0
C=C[C@@]1(C(=O)OC)CCCCC[C@@H](NO)S1	1.5

### C5H5NO4 (±0.5 kcal/mol)

isomer	relative enthalpy (kcal/mol)
N#C[C@@H](CC(=O)O)C(=O)O	0.0
N#CCC(=O)OCC(=O)O	10.5
N#CCC(=O)OC(=O)CO	24.4
CC(=O)OOC(=O)CC#N	70.5
O=C/C=N/OC(=O)CC=O	71.7
N#CCC(=O)CC(=O)OO	78.1
O=C(O)CC#CC[N+](=O)[O-]	108.6
O=C/C=C/[C@@H](C=O)[N+](=O)[O-]	110.9
C#CCC(=O)OC[N+](=O)[O-]	118.6
C#CCOC(=O)CON=O	122.1
C#CCOC(=O)C[N+](=O)[O-]	123.3
C#CCC(=O)CO[N+](=O)[O-]	153.5

### C5H7F3N2O2 (±0.2 kcal/mol)

isomer	relative enthalpy (kcal/mol)
NC[C@@H]1NC(=O)[C@H]1OC(F)(F)F	0.0
NC[C@@H]1NC(=O)[C@@H]1OC(F)(F)F	0.4

### C10H11NO2Si (±0.2 kcal/mol)

isomer	relative enthalpy (kcal/mol)
O=[N+]([O-])c1ccc([C@@H]2[C@H]3[C@H]([SiH3])[C@@H]23)cc1	0.0
O=[N+]([O-])c1ccc([C@@H]2[C@H]3[C@@H]([SiH3])[C@@H]23)cc1	2.0